**Reaction thermochemistry (calculated, isolated molecules, 298.15 K, ±0.7 kcal/mol)**

| reaction | ΔH (kcal/mol) |
| --- | --- |
| CSc1cc(C(C)(C)C)[nH]n1 + ClCl (chlorine) ⇌ CSc1n[nH]c(C(C)(C)C)c1Cl + Cl (hydrogen chloride) | -26.7 |